Heats of reaction (computed, isolated molecules, 298.15 K, from a machine-learned potential, ±0.9 kcal/mol):

| reaction | type | heat of reaction (kcal/mol) | ΔG (kcal/mol) |
| --- | --- | --- | --- |
| CC(=O)Oc1cccc2cc(Br)[nH]c12 + O = CC(=O)O + Oc1cccc2cc(Br)[nH]c12 | hydrolysis of the C(=O)-O bond | -3.0 | -4.7 |
| CC(=O)Oc1cccc2cc(Br)[nH]c12 + ClCl = CC(=O)Oc1cc(Cl)cc2cc(Br)[nH]c12 + Cl | chlorination of the aromatic ring | -30.2 | -29.7 |
| CC(=O)Oc1cccc2cc(Br)[nH]c12 + ClCl = O=C(CCl)Oc1cccc2cc(Br)[nH]c12 + Cl | chlorination of a saturated carbon | -24.0 | -22.9 |
| CC(=O)Oc1cccc2cc(Br)[nH]c12 + C = CC + O=COc1cccc2cc(Br)[nH]c12 | exchange of groups with methane | 10.1 | 10.0 |
| CC(=O)Oc1cccc2cc(Br)[nH]c12 + O[N+](=O)[O-] = CC(=O)Oc1cc([N+](=O)[O-])cc2cc(Br)[nH]c12 + O | nitration of the aromatic ring with nitric acid | -31.3 | -29.8 |
| CC(=O)Oc1cccc2cc(Br)[nH]c12 + Cl = CC(=O)Oc1cccc2cc(Cl)[nH]c12 + Br | exchange of bromine for chlorine | -0.4 | -0.4 |
| CC(=O)Oc1cccc2cc(Br)[nH]c12 + ClCl = CC(=O)Oc1cccc2c(Cl)c(Br)[nH]c12 + Cl | chlorination of the aromatic ring | -26.9 | -26.4 |
| CC(=O)Oc1cccc2cc(Br)[nH]c12 + O[N+](=O)[O-] = CC(=O)Oc1c([N+](=O)[O-])ccc2cc(Br)[nH]c12 + O | nitration of the aromatic ring with nitric acid | -27.8 | -26.2 |
| CC(=O)Oc1cccc2cc(C#N)[nH]c12 + ClCl = N#Cc1cc2cccc(OC(=O)CCl)c2[nH]1 + Cl | chlorination of a saturated carbon | -23.1 | -22.2 |
| CC(=O)Oc1cccc2cc(C#N)[nH]c12 + O[N+](=O)[O-] = CC(=O)Oc1ccc([N+](=O)[O-])c2cc(C#N)[nH]c12 + O | nitration of the aromatic ring with nitric acid | -30.6 | -29.0 |
| CC(=O)Oc1cccc2cc(C#N)[nH]c12 + O = CC(=O)Oc1cccc2cc(C(N)=O)[nH]c12 | addition of water to the C≡N bond | -22.2 | -11.7 |
| CC(=O)Oc1cccc2cc(C#N)[nH]c12 + O[N+](=O)[O-] = CC(=O)Oc1cccc2c([N+](=O)[O-])c(C#N)[nH]c12 + O | nitration of the aromatic ring with nitric acid | -26.8 | -25.3 |
| CC(=O)Oc1cccc2cc(C#N)[nH]c12 + ClCl = CC(=O)Oc1cc(Cl)cc2cc(C#N)[nH]c12 + Cl | chlorination of the aromatic ring | -28.4 | -27.9 |
| CC(=O)Oc1cccc2cc(C#N)[nH]c12 + C = CC + N#Cc1cc2cccc(OC=O)c2[nH]1 | exchange of groups with methane | 10.4 | 10.2 |
| CC(=O)Oc1cccc2cc(C#N)[nH]c12 + ClCl = CC(=O)Oc1ccc(Cl)c2cc(C#N)[nH]c12 + Cl | chlorination of the aromatic ring | -30.4 | -29.9 |
| CC(=O)Oc1cccc2cc(C#N)[nH]c12 + O = CC(=O)O + N#Cc1cc2cccc(O)c2[nH]1 | hydrolysis of the C(=O)-O bond | -3.1 | -4.8 |
| CC(=O)Oc1cccc2cc(C(C)=O)[nH]c12 + C = CC + CC(=O)c1cc2cccc(OC=O)c2[nH]1 | exchange of groups with methane | 10.9 | 10.5 |
| CC(=O)Oc1cccc2cc(C(C)=O)[nH]c12 + O = CC(=O)O + CC(=O)c1cc2cccc(O)c2[nH]1 | hydrolysis of the C(=O)-O bond | -2.1 | -3.6 |
| CC(=O)Oc1cccc2cc(C(C)=O)[nH]c12 + CN = CN=C(C)c1cc2cccc(OC(C)=O)c2[nH]1 + O | imine formation with methylamine | -1.4 | -0.1 |
| CC(=O)Oc1cccc2cc(C(C)=O)[nH]c12 + ClCl = CC(=O)c1cc2cccc(OC(=O)CCl)c2[nH]1 + Cl | chlorination of a saturated carbon | -22.6 | -21.4 |
| CC(=O)Oc1cccc2cc(C(C)=O)[nH]c12 + O = CC(=O)Oc1cccc2cc(C(C)(O)O)[nH]c12 | hydration of the carbonyl group | -1.0 | 11.3 |
| CC(=O)Oc1cccc2cc(C(C)=O)[nH]c12 + C#N = CC(=O)Oc1cccc2cc(C(C)(O)C#N)[nH]c12 | addition of hydrogen cyanide to the carbonyl group | -5.5 | 6.5 |
| CC(=O)Oc1cccc2cc(C(C)=O)[nH]c12 + NO = CC(=O)Oc1cccc2cc(C(C)=NO)[nH]c12 + O | oxime formation | -9.7 | -7.3 |
| CC(=O)Oc1cccc2cc(C(C)=O)[nH]c12 + C = CC(=O)Oc1cccc2cc(C)[nH]c12 + CC=O | exchange of groups with methane | 11.9 | 9.9 |